# Conformers (calculated, gas phase, atoms numbered as in the SMILES, hydrogens last, from a machine-learned potential, ±0.1 kcal/mol)

## CO[C@H]1CCC(=O)[C@@H](C#N)C1

conformer: shape; relative energy (kcal/mol)
1: C1-O2-C3-C4 171°; 0.00
2: C1-O2-C3-C4 69°; 1.05
3: C1-O2-C3-C4 163°; 1.22
4: C1-O2-C3-C4 75°; 1.33
5: C1-O2-C3-C4 -62°; 3.33

## OOC/C=C\CS

conformer: shape | relative energy (kcal/mol)
1: H8-O1-O2-C3 -106°; O1-O2-C3-C4 72°; O2-C3-C4-C5 30°; C4-C5-C6-S7 -100°; C5-C6-S7-H15 174° | 0.00
2: H8-O1-O2-C3 -87°; O1-O2-C3-C4 74°; O2-C3-C4-C5 -95°; C4-C5-C6-S7 109°; C5-C6-S7-H15 62° | 0.31
3: H8-O1-O2-C3 -96°; O1-O2-C3-C4 71°; O2-C3-C4-C5 -106°; C4-C5-C6-S7 -113°; C5-C6-S7-H15 58° | 0.70
4: H8-O1-O2-C3 94°; O1-O2-C3-C4 -71°; O2-C3-C4-C5 108°; C4-C5-C6-S7 99°; C5-C6-S7-H15 57° | 1.55
5: H8-O1-O2-C3 -119°; O1-O2-C3-C4 -172°; O2-C3-C4-C5 -118°; C4-C5-C6-S7 117°; C5-C6-S7-H15 -56° | 1.68